# Geometry (computed, gas phase, Å, at the energy minimum)

## [SiH3]CC=C=C[C@@H]1CO1, C6H10OSi

18
[SiH3]CC=C=C[C@@H]1CO1
H -1.072 -1.975 -1.027
C 1.327 1.744 -0.454
H -2.037 -0.149 1.275
H 2.702 3.428 -0.066
O 2.214 1.990 -1.555
H -2.516 -2.229 -0.052
H -0.613 -4.355 0.802
C -1.487 -1.864 -0.025
C -1.465 -0.420 0.393
C -0.073 1.440 -0.816
Si -0.500 -2.928 1.168
H -0.505 2.019 -1.624
H 1.754 1.135 0.334
C -0.777 0.514 -0.212
H -1.019 -2.742 2.538
H 0.919 -2.524 1.135
H 1.259 3.839 -1.127
C 1.889 3.076 -0.687

Rotational constants (GHz): 4.186, 0.595, 0.553

## [SiH3]CC=C=COc1ccccc1, C10H12OSi

24
[SiH3]CC=C=COc1ccccc1
H -1.465 -3.496 0.732
H 0.688 0.481 -2.404
H 2.158 1.533 1.459
C 0.593 1.078 -1.509
H -1.150 2.135 -2.164
C 2.259 -1.298 -0.625
H -1.319 0.099 1.347
Si -2.083 -1.144 1.134
C -0.153 -2.309 -0.479
C -0.432 2.006 -1.367
O 2.573 0.046 -0.603
H -0.696 -2.492 -1.403
C 1.511 0.922 -0.479
H 3.153 -1.896 -0.702
H -0.203 -2.652 1.635
H -2.978 -0.972 -0.029
H 0.329 3.206 1.709
H -1.329 3.495 -0.106
C -0.897 -2.566 0.799
C 1.056 -1.809 -0.550
C 1.424 1.678 0.680
C -0.531 2.774 -0.210
C 0.399 2.611 0.809
H -2.906 -1.433 2.327

Rotational constants (GHz): 0.999, 0.681, 0.487

## BrC=C=Cc1cccs1, C7H5BrS

14
BrC=C=Cc1cccs1
C 1.896 -0.616 -0.620
S -0.774 2.281 0.043
Br 2.303 -2.968 -2.105
C 1.262 0.536 -0.592
C -0.076 0.710 -0.046
C -2.215 1.676 0.732
C -2.165 0.318 0.890
H -3.018 2.347 0.984
H -2.975 -0.260 1.307
H -0.698 -1.289 0.472
C -0.941 -0.238 0.444
C 2.497 -1.766 -0.645
H 3.143 -2.141 0.133
H 1.759 1.411 -0.996

Rotational constants (GHz): 3.267, 0.319, 0.301

## C#CC=C=C, C5H4

9
C#CC=C=C
H -0.495 -1.827 -0.322
H -1.969 1.334 1.480
C -1.091 0.726 1.650
H 2.402 0.261 -2.707
C 0.845 -0.376 -1.187
C -0.609 -0.033 0.706
C -0.134 -0.809 -0.243
H -0.621 0.769 2.622
C 1.672 -0.044 -1.999

Rotational constants (GHz): 25.734, 2.625, 2.422

## C#CC=C=CC#N, C6H3N

10
C#CC=C=CC#N
C -1.031 -0.412 0.231
H 2.141 -1.285 0.554
N 2.630 -0.431 -2.514
C 1.508 -0.880 -0.224
C -1.524 0.828 0.732
H -2.359 2.779 1.529
H -1.745 -1.203 0.032
C 0.240 -0.636 -0.001
C 2.114 -0.623 -1.496
C -1.973 1.863 1.157

Rotational constants (GHz): 9.219, 1.132, 1.065

## C#CC=C=CCC(=O)O, C7H6O2

15
C#CC=C=CCC(=O)O
C -1.113 -0.584 -0.571
C 2.000 0.797 0.756
O -2.337 -1.148 -2.503
H 2.641 1.336 0.069
H 3.607 -0.630 3.762
C -2.026 -0.128 -1.678
C 0.717 0.685 0.488
H -1.247 1.328 0.545
C -0.552 0.568 0.208
H -2.940 -0.788 -3.165
C 2.602 0.239 1.924
H -1.710 -1.231 0.078
H -0.325 -1.206 -0.990
O -2.458 0.984 -1.823
C 3.142 -0.222 2.900

Rotational constants (GHz): 6.132, 0.556, 0.532